## Geometry (calculated, gas phase, Å, at the energy minimum)

32
C11H18N2O
N 3.2626 -0.6994 1.8511
C -3.8809 2.9694 -1.2195
H -1.8826 2.8938 -2.0272
C 3.0533 -0.4677 0.4209
H 2.3486 1.9363 -0.5526
H 3.3060 -1.3926 -0.0948
H -1.6288 -0.8552 0.1879
H 3.0589 0.1526 2.3587
H -1.2754 -2.9155 0.8086
C -0.8994 1.0523 -0.4060
H -4.2896 2.2516 -1.9275
H 3.7755 0.2779 0.0872
H -4.3816 2.8365 -0.2629
H -4.0865 3.9746 -1.5838
C 1.0974 -3.0316 -0.3829
C 0.5266 -0.7916 0.2538
C -2.3936 2.7713 -1.0683
H -1.9718 3.4916 -0.3621
H 1.4180 -3.9848 0.0363
C 1.6696 0.0113 0.0511
C 0.2135 1.8474 -0.6371
H 1.9183 -2.6084 -0.9538
C 1.4799 1.3078 -0.3999
H -0.0784 -3.6358 1.8894
N 0.7124 -2.1335 0.7016
H -0.7061 -2.0168 2.2320
O -2.1878 1.4522 -0.5847
C -0.4031 -2.6982 1.4400
C -0.7377 -0.2647 0.0343
H 0.2604 -3.2143 -1.0704
H 2.5809 -1.3839 2.1563
H 0.1212 2.8671 -0.9757

Structure: CCOc1ccc(CN)c(N(C)C)c1